Calculated bond strengths (gas phase, 298.15 K, ±2 kJ/mol)

C=C(C)c1cccc(N)c1:

bond,radicals formed,bond dissociation enthalpy (kJ/mol)
C-H,[CH2]C(=C)c1cccc(N)c1 + [H],368.7
N-H,C=C(C)c1cccc([NH])c1 + [H],379.6
C-C,C=[C]c1cccc(N)c1 + [CH3],391.5
C-N,C=C(C)c1c[c]ccc1 + [NH2],434.7
C-H,[CH]=C(C)c1cccc(N)c1 + [H],469.9
C-C,C=[C]C + Nc1c[c]ccc1,470.1
C-H,C=C(C)c1c[c]cc(N)c1 + [H],470.2
C-H,C=C(C)c1[c]c(N)ccc1 + [H],470.2
C-H,C=C(C)c1[c]ccc(N)c1 + [H],471.8
C-H,C=C(C)c1cc[c]c(N)c1 + [H],474.7

CSCC(O)=Cc1ccc([N+](=O)[O-])cc1:

bond,radicals formed,bond dissociation enthalpy (kJ/mol)
C-S,C[S] + [CH2]C(O)=Cc1ccc([N+](=O)[O-])cc1,247.6
C-N,CSCC(O)=Cc1cc[c]cc1 + O=[N+][O-],313.8
C-S,[CH3] + O=[N+]([O-])c1ccc(C=C(O)C[S])cc1,317.7
O-H,CSCC([O])=Cc1ccc([N+](=O)[O-])cc1 + [H],332.3
C-H,CS[CH]C(O)=Cc1ccc([N+](=O)[O-])cc1 + [H],340.8
C-H,[CH2]SCC(O)=Cc1ccc([N+](=O)[O-])cc1 + [H],399.6
C-C,[CH2]SC + O=[N+]([O-])c1ccc(C=[C]O)cc1,406.8
C-H,CSCC(O)=[C]c1ccc([N+](=O)[O-])cc1 + [H],457.8
C-O,CSC[C]=Cc1ccc([N+](=O)[O-])cc1 + [OH],464.9
C-H,CSCC(O)=Cc1[c]cc([N+](=O)[O-])cc1 + [H],474.3
C-H,CSCC(O)=Cc1c[c]c([N+](=O)[O-])cc1 + [H],481.9
C-C,[CH]=C(O)CSC + O=[N+]([O-])c1cc[c]cc1,511.3